# Proton affinities, calculated (isolated molecules, 298.15 K, from a machine-learned potential, ±1.9 kJ/mol)

## O=C1CC1

ion formed: atom; proton affinity (kJ/mol)
[OH+]=C1CC1: O; 770.4

## OC(CF)CCl

[OH2+]C(CF)CCl: O; 766.6

## CC(=O)COC(=O)OCc1ccc(C)cc1

CC(=O)COC(=[OH+])OCc1ccc(C)cc1: O; 868.9
CC(=O)C[OH+]C(=O)OCc1ccc(C)cc1: O; 799.8
CC(=O)COC(=O)[OH+]Cc1ccc(C)cc1: O; 793.1

## O=C(Cc1ccco1)OO

OOC(=[OH+])Cc1ccco1: O; 810.5